Isomers of C4H7O3P (computed, gas phase, 298.15 K, ±0.016 eV)

| isomer | enthalpy above the lowest of these (eV) |
| --- | --- |
| CC#CCP(=O)(O)O | 0.507 |
| O=C[P@H]CCC(=O)O | 2.331 |
| O=CC[P@H]CC(=O)O | 2.164 |
| C=C/C=C/P(=O)(O)O | 0.000 |
| COC(=O)[P@H]CC=O | 2.809 |